Relaxed molecules: computed positions (Å); atoms in the order of the SMILES, hydrogens last

**C=C(C)c1cccc(C2CC2)c1**

{"atoms": ["C", "C", "C", "C", "C", "C", "C", "C", "C", "C", "C", "C", "H", "H", "H", "H", "H", "H", "H", "H", "H", "H", "H", "H", "H", "H"],
 "positions": [[1.72, 2.37, -0.216], [1.753, 1.413, 0.72], [2.569, 1.585, 1.97], [1.011, 0.141, 0.553], [1.481, -1.044, 1.127], [0.792, -2.235, 0.942], [-0.379, -2.261, 0.195], [-0.882, -1.089, -0.371], [-2.148, -1.134, -1.143], [-3.139, 0.001, -1.057], [-2.366, -0.218, -2.32], [-0.179, 0.099, -0.178], [1.181, 2.24, -1.145], [2.25, 3.301, -0.075], [3.411, 0.892, 1.987], [1.969, 1.387, 2.858], [2.967, 2.595, 2.031], [2.392, -1.041, 1.708], [1.168, -3.148, 1.383], [-0.914, -3.192, 0.058], [-2.574, -2.123, -1.232], [-2.864, 0.838, -0.433], [-4.189, -0.251, -1.052], [-2.889, -0.618, -3.176], [-1.569, 0.473, -2.553], [-0.569, 1.024, -0.583]]}

Double bond: C1=C2
Aromatic bonds: C4:C5, C4:C12, C5:C6, C6:C7, C7:C8, C8:C12

Angles: C1–C2–C3 121°, C1–C2–C4 121°, C3–C2–C4 118°, C2–C4–C5 121°, C2–C4–C12 121°, C5–C4–C12 118°, C4–C5–C6 120°, C5–C6–C7 120°, C6–C7–C8 120°, C7–C8–C9 120°, C7–C8–C12 119°, C9–C8–C12 122°, C8–C9–C10 121°, C8–C9–C11 121°, C10–C9–C11 60°, C9–C10–C11 60°, C9–C11–C10 60°, C4–C12–C8 122°

**CC=C=CCc1ccc(N)cc1**

{"atoms": ["C", "C", "C", "C", "C", "C", "C", "C", "C", "N", "C", "C", "H", "H", "H", "H", "H", "H", "H", "H", "H", "H", "H", "H", "H"],
 "positions": [[0.505, 2.827, 3.163], [-0.874, 2.762, 2.569], [-1.157, 2.16, 1.442], [-1.418, 1.538, 0.32], [-1.775, 0.076, 0.232], [-0.738, -0.711, -0.533], [0.566, -0.825, -0.048], [1.533, -1.536, -0.743], [1.224, -2.151, -1.958], [2.184, -2.916, -2.631], [-0.075, -2.042, -2.45], [-1.038, -1.33, -1.742], [0.528, 2.341, 4.139], [1.228, 2.338, 2.515], [0.815, 3.862, 3.308], [-1.677, 3.248, 3.112], [-1.347, 2.083, -0.615], [-1.884, -0.322, 1.241], [-2.74, -0.032, -0.267], [0.827, -0.344, 0.886], [2.536, -1.618, -0.343], [3.133, -2.629, -2.45], [2.017, -3.001, -3.62], [-0.335, -2.519, -3.386], [-2.041, -1.258, -2.142]]}

Double bonds: C2=C3, C3=C4
Aromatic bonds: C6:C7, C6:C12, C7:C8, C8:C9, C9:C11, C11:C12

Angles: C1–C2–C3 124°, C2–C3–C4 179°, C3–C4–C5 124°, C4–C5–C6 112°, C5–C6–C7 121°, C5–C6–C12 122°, C7–C6–C12 118°, C6–C7–C8 121°, C7–C8–C9 120°, C8–C9–N10 120°, C8–C9–C11 119°, N10–C9–C11 121°, C9–C11–C12 120°, C6–C12–C11 121°

**OCCC/C(O)=C/Br**

{"atoms": ["O", "C", "C", "C", "C", "O", "C", "Br", "H", "H", "H", "H", "H", "H", "H", "H", "H"],
 "positions": [[-0.343, 2.265, -0.154], [-0.171, 1.258, -1.146], [1.096, 0.5, -0.819], [1.04, -0.168, 0.557], [-0.063, -1.169, 0.653], [0.086, -2.205, -0.206], [-1.096, -1.028, 1.486], [-2.479, -2.313, 1.537], [-1.166, 2.723, -0.327], [-0.086, 1.708, -2.139], [-1.026, 0.577, -1.149], [1.262, -0.253, -1.589], [1.938, 1.191, -0.841], [0.899, 0.589, 1.326], [1.985, -0.678, 0.751], [-0.664, -2.803, -0.095], [-1.214, -0.194, 2.154]]}

Double bond: C5=C7

Angles: O1–C2–C3 108°, C2–C3–C4 112°, C3–C4–C5 112°, C4–C5–O6 113°, C4–C5–C7 123°, O6–C5–C7 124°, C5–C7–Br8 121°

C5=C7 Z: O6 and Br8 on the same side

**CS(=O)(=O)CS**

{"atoms": ["C", "S", "O", "O", "C", "S", "H", "H", "H", "H", "H", "H"],
 "positions": [[-1.528, 0.379, 0.038], [0.01, 0.302, -0.821], [-0.215, -0.295, -2.105], [0.649, 1.581, -0.722], [0.988, -0.86, 0.115], [1.323, -0.35, 1.805], [-1.995, -0.601, 0.02], [-1.357, 0.727, 1.052], [-2.13, 1.094, -0.519], [0.458, -1.809, 0.14], [1.897, -0.977, -0.473], [1.898, 0.811, 1.469]]}

Double bonds: S2=O3, S2=O4

Angles: C1–S2–O3 109°, C1–S2–O4 108°, C1–S2–C5 105°, O3–S2–O4 120°, O3–S2–C5 107°, O4–S2–C5 107°, S2–C5–S6 114°

**C[S@@](=O)[C@@H]1CC[C@H](CCl)C1=O**

{"atoms": ["C", "S", "O", "C", "C", "C", "C", "C", "Cl", "C", "O", "H", "H", "H", "H", "H", "H", "H", "H", "H", "H", "H"],
 "positions": [[-2.184, -0.076, -2.22], [-1.918, -0.508, -0.502], [-2.557, -1.823, -0.272], [-0.113, -0.837, -0.676], [0.367, -1.589, 0.561], [0.697, -0.481, 1.569], [1.336, 0.611, 0.714], [1.287, 2.02, 1.254], [2.269, 2.166, 2.738], [0.608, 0.502, -0.621], [0.575, 1.356, -1.475], [-3.227, 0.213, -2.317], [-1.524, 0.748, -2.484], [-1.98, -0.96, -2.821], [0.024, -1.354, -1.624], [-0.381, -2.295, 0.917], [1.267, -2.152, 0.31], [-0.223, -0.098, 2.018], [1.344, -0.817, 2.374], [2.379, 0.344, 0.507], [0.271, 2.302, 1.519], [1.68, 2.73, 0.533]]}

Double bonds: S2=O3, C10=O11

Angles: C1–S2–O3 107°, C1–S2–C4 96°, O3–S2–C4 106°, S2–C4–C5 109°, S2–C4–C10 108°, C5–C4–C10 105°, C4–C5–C6 104°, C5–C6–C7 104°, C6–C7–C8 117°, C6–C7–C10 104°, C8–C7–C10 111°, C7–C8–Cl9 111°, C4–C10–C7 109°, C4–C10–O11 126°, C7–C10–O11 126°

C7 [C@H]: H20, C8, C10 anticlockwise seen from C6

**COC/C=C(\Oc1ccccc1)C1CC1**

{"atoms": ["C", "O", "C", "C", "C", "O", "C", "C", "C", "C", "C", "C", "C", "C", "C", "H", "H", "H", "H", "H", "H", "H", "H", "H", "H", "H", "H", "H", "H", "H", "H"],
 "positions": [[1.514, 0.568, -3.632], [1.701, -0.027, -2.368], [0.743, -1.049, -2.139], [0.979, -1.599, -0.775], [0.108, -1.494, 0.229], [-1.166, -0.985, -0.001], [-1.382, 0.334, 0.336], [-2.652, 0.661, 0.798], [-2.952, 1.983, 1.096], [-1.99, 2.977, 0.939], [-0.726, 2.635, 0.472], [-0.412, 1.314, 0.162], [0.308, -1.941, 1.622], [1.678, -2.137, 2.197], [0.848, -0.969, 2.646], [1.622, -0.169, -4.435], [0.523, 1.024, -3.708], [2.273, 1.335, -3.746], [0.859, -1.831, -2.9], [-0.27, -0.644, -2.22], [1.93, -2.075, -0.586], [-3.383, -0.126, 0.917], [-3.939, 2.236, 1.457], [-2.224, 4.003, 1.176], [0.026, 3.401, 0.337], [0.564, 1.054, -0.223], [-0.469, -2.603, 1.979], [2.526, -1.926, 1.565], [1.813, -2.961, 2.88], [1.137, 0.008, 2.291], [0.413, -0.993, 3.633]]}

Double bond: C4=C5
Aromatic bonds: C7:C8, C7:C12, C8:C9, C9:C10, C10:C11, C11:C12

Angles: C1–O2–C3 111°, O2–C3–C4 108°, C3–C4–C5 124°, C4–C5–O6 120°, C4–C5–C13 127°, O6–C5–C13 113°, C5–O6–C7 117°, O6–C7–C8 117°, O6–C7–C12 122°, C8–C7–C12 121°, C7–C8–C9 120°, C8–C9–C10 120°, C9–C10–C11 119°, C10–C11–C12 121°, C7–C12–C11 119°, C5–C13–C14 122°, C5–C13–C15 120°, C14–C13–C15 60°, C13–C14–C15 61°, C13–C15–C14 60°

C4=C5 Z: C3 and O6 on the same side

**C#CC/C(CCC(=O)O)=N\O**

{"atoms": ["C", "C", "C", "C", "C", "C", "C", "O", "O", "N", "O", "H", "H", "H", "H", "H", "H", "H", "H", "H"],
 "positions": [[0.726, 3.642, -0.267], [0.536, 2.703, 0.462], [0.309, 1.567, 1.351], [0.292, 0.227, 0.655], [0.338, 0.14, -0.841], [0.232, -1.277, -1.369], [-1.131, -1.866, -1.134], [-2.147, -1.241, -0.976], [-1.108, -3.214, -1.171], [0.22, -0.867, 1.307], [0.168, -0.633, 2.691], [0.888, 4.474, -0.906], [-0.639, 1.689, 1.876], [1.075, 1.543, 2.128], [-0.476, 0.748, -1.24], [1.262, 0.603, -1.187], [0.978, -1.933, -0.926], [0.392, -1.281, -2.449], [-2.021, -3.501, -1.049], [0.105, -1.523, 3.044]]}

Double bonds: C4=N10, C7=O8
Triple bond: C1#C2

Angles: C1–C2–C3 180°, C2–C3–C4 114°, C3–C4–C5 121°, C3–C4–N10 122°, C5–C4–N10 118°, C4–C5–C6 114°, C5–C6–C7 112°, C6–C7–O8 126°, C6–C7–O9 112°, O8–C7–O9 122°, C4–N10–O11 111°

C4=N10 Z: C3 and O11 on the same side

**CS(=O)(=O)/C=C\[C@@H]1C[C@@H]1[N+](=O)[O-]**

{"atoms": ["C", "S", "O", "O", "C", "C", "C", "C", "C", "N", "O", "O", "H", "H", "H", "H", "H", "H", "H", "H", "H"],
 "positions": [[-1.262, -2.211, -0.464], [-1.998, -0.967, 0.548], [-1.305, -0.958, 1.804], [-3.419, -1.144, 0.511], [-1.65, 0.519, -0.333], [-0.569, 1.285, -0.168], [0.524, 1.062, 0.81], [1.797, 1.84, 0.7], [1.81, 0.387, 0.363], [1.888, -0.007, -1.042], [2.153, -1.182, -1.262], [1.645, 0.828, -1.899], [-1.499, -3.159, 0.014], [-0.186, -2.06, -0.501], [-1.701, -2.167, -1.458], [-2.411, 0.766, -1.06], [-0.479, 2.152, -0.81], [0.208, 0.733, 1.786], [2.308, 2.13, 1.605], [1.885, 2.51, -0.141], [2.26, -0.357, 0.996]]}

Double bonds: S2=O3, S2=O4, C5=C6, N10=O11

Angles: C1–S2–O3 108°, C1–S2–O4 108°, C1–S2–C5 103°, O3–S2–O4 120°, O3–S2–C5 110°, O4–S2–C5 107°, S2–C5–C6 126°, C5–C6–C7 126°, C6–C7–C8 120°, C6–C7–C9 120°, C8–C7–C9 59°, C7–C8–C9 61°, C7–C9–C8 60°, C7–C9–N10 117°, C8–C9–N10 119°, C9–N10–O11 116°, C9–N10–O12 119°, O11–N10–O12 125°

C5=C6 Z: S2 and C7 on the same side